Computed conformers (gas phase, atoms numbered as in the SMILES, hydrogens last, ±0.1 kcal/mol)

C[C@H]1[C@H](C(=O)[C@@H](C(F)F)[N+](=O)[O-])COC[C@]1(P(C)C)C(C)(C)C

| conformer | shape | ΔE (kcal/mol) |
| --- | --- | --- |
| 1 | C2-C3-C4-O5 147°; C3-C4-C6-C7 175°; C4-C6-C7-F8 -72°; C4-C6-N10-O11 -66°; C15-C16-P17-C18 78°; C1 on C2 equatorial; C4 on C3 equatorial; P17 on C16 axial; C20 on C16 equatorial | 0.00 |
| 2 | C2-C3-C4-O5 -52°; C3-C4-C6-C7 167°; C4-C6-C7-F8 174°; C4-C6-N10-O11 99°; C15-C16-P17-C18 -52° | 0.72 |
| 3 | C2-C3-C4-O5 -30°; C3-C4-C6-C7 -112°; C4-C6-C7-F8 56°; C4-C6-N10-O11 -86°; C15-C16-P17-C18 64° | 1.52 |
| 4 | C2-C3-C4-O5 -42°; C3-C4-C6-C7 -82°; C4-C6-C7-F8 48°; C4-C6-N10-O11 68°; C15-C16-P17-C18 57°; C1 on C2 equatorial; C4 on C3 equatorial; P17 on C16 axial; C20 on C16 equatorial | 1.56 |
| 5 | C2-C3-C4-O5 -38°; C3-C4-C6-C7 -167°; C4-C6-C7-F8 -177°; C4-C6-N10-O11 -54°; C15-C16-P17-C18 -35° | 1.64 |

C[C@H]1[C@@H](C(=O)[C@H](C(F)F)[N+](=O)[O-])COC[C@]1(P(C)C)C(C)(C)C

| conformer | shape | ΔE (kcal/mol) |
| --- | --- | --- |
| 1 | C2-C3-C4-O5 105°; C3-C4-C6-C7 -98°; C4-C6-C7-F8 174°; C4-C6-N10-O11 -86°; C15-C16-P17-C18 70° | 0.00 |
| 2 | C2-C3-C4-O5 -9°; C3-C4-C6-C7 -179°; C4-C6-C7-F8 72°; C4-C6-N10-O11 -110°; C15-C16-P17-C18 -65° | 0.24 |
| 3 | C2-C3-C4-O5 -22°; C3-C4-C6-C7 176°; C4-C6-C7-F8 74°; C4-C6-N10-O11 -123°; C15-C16-P17-C18 48°; C1 on C2 equatorial; C4 on C3 axial; P17 on C16 axial; C20 on C16 equatorial | 1.02 |
| 4 | C2-C3-C4-O5 10°; C3-C4-C6-C7 -133°; C4-C6-C7-F8 177°; C4-C6-N10-O11 -77°; C15-C16-P17-C18 -68°; C1 on C2 equatorial; C4 on C3 axial; P17 on C16 axial; C20 on C16 equatorial | 2.33 |

NC(=O)c1cccc(C(=O)CC(=O)O)c1

| conformer | shape | ΔE (kcal/mol) |
| --- | --- | --- |
| 1 | H16-N1-C2-O3 7°; N1-C2-C4-C5 163°; C7-C8-C9-O10 -177°; C8-C9-C11-C12 178°; C9-C11-C12-O13 -178°; hydrogen bond O14-H···O10 1.71 Å | 0.00 |
| 2 | H16-N1-C2-O3 8°; N1-C2-C4-C5 -20°; C7-C8-C9-O10 0°; C8-C9-C11-C12 -179°; C9-C11-C12-O13 179°; hydrogen bond O14-H···O10 1.71 Å | 0.16 |
| 3 | H16-N1-C2-O3 -8°; N1-C2-C4-C5 -165°; C7-C8-C9-O10 179°; C8-C9-C11-C12 -180°; C9-C11-C12-O13 -96° | 0.30 |
| 4 | H16-N1-C2-O3 -9°; N1-C2-C4-C5 19°; C7-C8-C9-O10 3°; C8-C9-C11-C12 72°; C9-C11-C12-O13 5° | 0.37 |
| 5 | H16-N1-C2-O3 -164°; N1-C2-C4-C5 -165°; C7-C8-C9-O10 -177°; C8-C9-C11-C12 70°; C9-C11-C12-O13 13° | 0.41 |

OCC[C@H](O)[C@H](O)c1ccc(C(F)(F)F)cc1

| conformer | shape | ΔE (kcal/mol) |
| --- | --- | --- |
| 1 | H18-O1-C2-C3 -177°; O1-C2-C3-C4 59°; C2-C3-C4-O5 -73°; C3-C4-O5-H24 46°; C3-C4-C6-O7 175°; hydrogen bond O5-H···O1 1.94 Å; hydrogen bond O7-H···O5 2.08 Å | 0.00 |
| 2 | H18-O1-C2-C3 75°; O1-C2-C3-C4 61°; C2-C3-C4-O5 -67°; C3-C4-O5-H24 46°; C3-C4-C6-O7 175°; hydrogen bond O5-H···O1 1.96 Å; hydrogen bond O7-H···O5 2.08 Å | 0.27 |
| 3 | H18-O1-C2-C3 -68°; O1-C2-C3-C4 -43°; C2-C3-C4-O5 -40°; C3-C4-O5-H24 67°; C3-C4-C6-O7 66°; hydrogen bond O5-H···O1 2.23 Å; hydrogen bond O7-H···O5 2.18 Å | 0.31 |
| 4 | H18-O1-C2-C3 -66°; O1-C2-C3-C4 -76°; C2-C3-C4-O5 -172°; C3-C4-O5-H24 180°; C3-C4-C6-O7 -72°; hydrogen bond O7-H···O1 1.79 Å | 0.70 |
| 5 | H18-O1-C2-C3 172°; O1-C2-C3-C4 -67°; C2-C3-C4-O5 -67°; C3-C4-O5-H24 180°; C3-C4-C6-O7 176° | 1.03 |

FC[C@H]1CCC=C1Br

| conformer | shape | ΔE (kcal/mol) |
| --- | --- | --- |
| 1 | F1-C2-C3-C4 67° | 0.00 |
| 2 | F1-C2-C3-C4 166° | 1.79 |

CC(=O)[C@H]1CCCC[C@H]1NN

| conformer | shape | ΔE (kcal/mol) |
| --- | --- | --- |
| 1 | C1-C2-C4-C5 52°; C8-C9-N10-N11 -65°; C9-N10-N11-H26 85°; C2 on C4 equatorial; N10 on C9 axial; hydrogen bond N10-H···O3 2.20 Å | 0.00 |
| 2 | C1-C2-C4-C5 -177°; C8-C9-N10-N11 -60°; C9-N10-N11-H26 -153°; C2 on C4 equatorial; N10 on C9 axial | 0.37 |
| 3 | C1-C2-C4-C5 -13°; C8-C9-N10-N11 -179°; C9-N10-N11-H26 -91°; C2 on C4 axial; N10 on C9 equatorial | 1.34 |
| 4 | C1-C2-C4-C5 55°; C8-C9-N10-N11 -173°; C9-N10-N11-H26 83°; C2 on C4 axial; N10 on C9 equatorial; hydrogen bond N10-H···O3 2.26 Å | 1.74 |
| 5 | C1-C2-C4-C5 138°; C8-C9-N10-N11 72°; C9-N10-N11-H26 -154°; C2 on C4 equatorial; N10 on C9 axial | 2.76 |